Reaction enthalpies from bond strengths, computed (isolated molecules, 298.15 K, bond dissociation enthalpies in kJ/mol, from a machine-learned potential, ±3 kJ/mol)

CC(=O)Nc1ncccc1-c1ccccc1 + CCl → CC(=O)Nc1ncccc1C + Clc1ccccc1; broken C-C in CC(=O)Nc1ncccc1-c1ccccc1 480.1, C-Cl in CCl 349.7; formed C-C in CC(=O)Nc1ncccc1C 427.0, C-Cl in Clc1ccccc1 405.4; ΔH 829.8 - 832.4 = -2.6 kJ/mol

CC(=O)Nc1ncccc1C(N)=O + C → CC(=O)Nc1ncccc1C(C)=O + N; broken C-N in CC(=O)Nc1ncccc1C(N)=O 410.2, C-H in C 438.0; formed C-C in CC(=O)Nc1ncccc1C(C)=O 356.6, N-H in N 448.6; ΔH 848.2 - 805.2 = 43.0 kJ/mol